Reaction energies (computed, gas phase, 298.15 K, machine-learned potential, ±2 kJ/mol):

reaction: type, reaction enthalpy (kJ/mol)
O=C(CS)CCl + NO (hydroxylamine) -> ON=C(CS)CCl + O (water): oxime formation, -54.8
O=C(CS)CCl + C#N (hydrogen cyanide) -> N#CC(O)(CS)CCl: addition of hydrogen cyanide to the carbonyl group, -57.4
O=C(CS)CCl + O (water) -> O=C(CO)CS + Cl (hydrogen chloride): exchange of chlorine for hydroxyl, 9.8
O=C(CS)CCl + CO (methanol) -> COC(O)(CS)CCl: addition of methanol to the carbonyl group, -59.0
O=C(CS)CS + CO (methanol) -> COC(O)(CS)CS: addition of methanol to the carbonyl group, -52.2
O=C(CS)CS + CN (methylamine) -> CN=C(CS)CS + O (water): imine formation with methylamine, -5.1
O=C(CS)CS + C (methane) -> CC(=O)CS + CS (methanethiol): exchange of groups with methane, 11.5
O=C(CS)CS + C#N (hydrogen cyanide) -> N#CC(O)(CS)CS: addition of hydrogen cyanide to the carbonyl group, -55.5
O=C(CS)C[N+](=O)[O-] + ClCl (chlorine) -> O=C(C[N+](=O)[O-])C(S)Cl + Cl (hydrogen chloride): chlorination of a saturated carbon, -103.0
O=C(CS)C[N+](=O)[O-] + C#N (hydrogen cyanide) -> N#CC(O)(CS)C[N+](=O)[O-]: addition of hydrogen cyanide to the carbonyl group, -57.0
O=C(CS)C[N+](=O)[O-] + CN (methylamine) -> CN=C(CS)C[N+](=O)[O-] + O (water): imine formation with methylamine, -14.9
O=C(CS)C[N+](=O)[O-] + 3 [H][H] (hydrogen) -> NCC(=O)CS + 2 O (water): reduction of the nitro group with hydrogen, -454.8
O=C(O)CC(=O)CBr + C (methane) -> CCC(=O)CBr + O=CO (formic acid): exchange of groups with methane, 31.3
O=C(O)CC(=O)CBr + ClCl (chlorine) -> O=C(O)C(Cl)C(=O)CBr + Cl (hydrogen chloride): chlorination of a saturated carbon, -89.5
O=C(O)CC(=O)CBr + C#N (hydrogen cyanide) -> N#CC(O)(CBr)CC(=O)O: addition of hydrogen cyanide to the carbonyl group, -55.2
O=C(O)CC(=O)CBr + N (ammonia) -> NCC(=O)CC(=O)O + Br (hydrogen bromide): exchange of bromine for amino, 10.4